Computed proton affinities (gas phase, 298.15 K, ±3 kJ/mol):

CNCC(C)C1CCCO1

{"ion_formed": "C[NH2+]CC(C)C1CCCO1", "atom": "N", "proton_affinity_kj_per_mol": 1004.9}

CNCC1C(N)CNC1C

{"ion_formed": "C[NH2+]CC1C(N)CNC1C", "atom": "N", "proton_affinity_kj_per_mol": 1027.3}
{"ion_formed": "CNCC1C(N)C[NH2+]C1C", "atom": "N", "proton_affinity_kj_per_mol": 1010.6}
{"ion_formed": "CNCC1C([NH3+])CNC1C", "atom": "N", "proton_affinity_kj_per_mol": 994.5}

CNCC1CC(B(O)O)CCC1NS(=O)(=O)c1cccnc1

{"ion_formed": "C[NH2+]CC1CC(B(O)O)CCC1NS(=O)(=O)c1cccnc1", "atom": "N", "proton_affinity_kj_per_mol": 944.9}
{"ion_formed": "CNCC1CC(B(O)O)CCC1NS(=O)(=O)c1ccc[nH+]c1", "atom": "N", "proton_affinity_kj_per_mol": 917.4}
{"ion_formed": "CNCC1CC(B(O)O)CCC1NS(=O)(=[OH+])c1cccnc1", "atom": "O", "proton_affinity_kj_per_mol": 832.1}
{"ion_formed": "CNCC1CC(B(O)[OH2+])CCC1NS(=O)(=O)c1cccnc1", "atom": "O", "proton_affinity_kj_per_mol": 745.7}

CNCC1CCOC1

{"ion_formed": "C[NH2+]CC1CCOC1", "atom": "N", "proton_affinity_kj_per_mol": 965.9}

CNCC1CN1C(=O)O

{"ion_formed": "C[NH2+]CC1CN1C(=O)O", "atom": "N", "proton_affinity_kj_per_mol": 968.9}

CNCN(C)c1cccc(NS(=O)(=O)C2SCCCS2)c1

{"ion_formed": "C[NH2+]CN(C)c1cccc(NS(=O)(=O)C2SCCCS2)c1", "atom": "N", "proton_affinity_kj_per_mol": 988.1}
{"ion_formed": "CNC[NH+](C)c1cccc(NS(=O)(=O)C2SCCCS2)c1", "atom": "N", "proton_affinity_kj_per_mol": 953.0}
{"ion_formed": "CNCN(C)c1cccc(NS(=O)(=O)C2SCCC[SH+]2)c1", "atom": "S", "proton_affinity_kj_per_mol": 830.0}

CNCN(CCCc1ncc2c(n1)CCC2)c1nnc(C(C)C)[nH]1

{"ion_formed": "CNCN(CCCc1ncc2c(n1)CCC2)c1[nH]c(C(C)C)n[nH+]1", "atom": "N", "proton_affinity_kj_per_mol": 1062.1}
{"ion_formed": "CNCN(CCCc1nc2c(c[nH+]1)CCC2)c1nnc(C(C)C)[nH]1", "atom": "N", "proton_affinity_kj_per_mol": 1044.3}
{"ion_formed": "CNCN(CCCc1ncc2c([nH+]1)CCC2)c1nnc(C(C)C)[nH]1", "atom": "N", "proton_affinity_kj_per_mol": 1042.5}
{"ion_formed": "CNCN(CCCc1ncc2c(n1)CCC2)c1n[nH+]c(C(C)C)[nH]1", "atom": "N", "proton_affinity_kj_per_mol": 1040.1}
{"ion_formed": "C[NH2+]CN(CCCc1ncc2c(n1)CCC2)c1nnc(C(C)C)[nH]1", "atom": "N", "proton_affinity_kj_per_mol": 1017.0}
{"ion_formed": "CNC[NH+](CCCc1ncc2c(n1)CCC2)c1nnc(C(C)C)[nH]1", "atom": "N", "proton_affinity_kj_per_mol": 943.8}

CNCN(c1cc2nocc2c(CN)c1C(C)C)C1CCCC1

{"ion_formed": "CNC[NH+](c1cc2nocc2c(CN)c1C(C)C)C1CCCC1", "atom": "N", "proton_affinity_kj_per_mol": 973.1}
{"ion_formed": "C[NH2+]CN(c1cc2nocc2c(CN)c1C(C)C)C1CCCC1", "atom": "N", "proton_affinity_kj_per_mol": 968.8}
{"ion_formed": "CNCN(c1cc2[nH+]occ2c(CN)c1C(C)C)C1CCCC1", "atom": "N", "proton_affinity_kj_per_mol": 951.7}
{"ion_formed": "CNCN(c1cc2nocc2c(C[NH3+])c1C(C)C)C1CCCC1", "atom": "N", "proton_affinity_kj_per_mol": 925.8}